# Computed enthalpies of homolysis (gas phase, 298.15 K, ±2 kJ/mol)

## CC(=O)Oc1csc(-c2ccccc2)n1

bond  radicals formed                                      enthalpy of homolysis (kJ/mol)
C-C   [CH3] (methyl radical) + O=[C]Oc1csc(-c2ccccc2)n1    395
C-O   C[C]=O (acetyl radical) + [O]c1csc(-c2ccccc2)n1      295
C-O   CC([O])=O + [c]1csc(-c2ccccc2)n1                     428
C-C   CC(=O)Oc1cs[c]n1 + [c]1ccccc1 (phenyl radical)       504
C-H   [CH2]C(=O)Oc1csc(-c2ccccc2)n1 + [H] (hydrogen atom)  410
C-H   CC(=O)Oc1[c]sc(-c2ccccc2)n1 + [H] (hydrogen atom)    497
C-H   CC(=O)Oc1csc(-c2[c]cccc2)n1 + [H] (hydrogen atom)    471
C-H   CC(=O)Oc1csc(-c2c[c]ccc2)n1 + [H] (hydrogen atom)    472
C-H   CC(=O)Oc1csc(-c2cc[c]cc2)n1 + [H] (hydrogen atom)    473

## CC(=O)Oc1csc(C#N)n1

bond  radicals formed                                enthalpy of homolysis (kJ/mol)
C-C   [CH3] (methyl radical) + N#Cc1nc(O[C]=O)cs1    402
C-O   C[C]=O (acetyl radical) + N#Cc1nc([O])cs1      314
C-O   CC([O])=O + N#Cc1n[c]cs1                       430
C-C   CC(=O)Oc1cs[c]n1 + [C]#N                       537
C-H   [CH2]C(=O)Oc1csc(C#N)n1 + [H] (hydrogen atom)  411
C-H   CC(=O)Oc1[c]sc(C#N)n1 + [H] (hydrogen atom)    497

## CC(=O)Oc1csc(C(=O)O)n1

bond  radicals formed                                   enthalpy of homolysis (kJ/mol)
C-C   [CH3] (methyl radical) + O=[C]Oc1csc(C(=O)O)n1    401
C-O   C[C]=O (acetyl radical) + [O]c1csc(C(=O)O)n1      309
C-O   CC([O])=O + O=C(O)c1n[c]cs1                       430
C-C   CC(=O)Oc1cs[c]n1 + O=[C]O                         439
C-O   CC(=O)Oc1csc([C]=O)n1 + [OH] (hydroxyl radical)   461
C-H   [CH2]C(=O)Oc1csc(C(=O)O)n1 + [H] (hydrogen atom)  411
C-H   CC(=O)Oc1[c]sc(C(=O)O)n1 + [H] (hydrogen atom)    497
O-H   CC(=O)Oc1csc(C([O])=O)n1 + [H] (hydrogen atom)    471

## CC(=O)Oc1csc(C(C)=O)n1

bond  radicals formed                                   enthalpy of homolysis (kJ/mol)
C-C   [CH3] (methyl radical) + CC(=O)c1nc(O[C]=O)cs1    397
C-O   C[C]=O (acetyl radical) + CC(=O)c1nc([O])cs1      305
C-O   CC([O])=O + CC(=O)c1n[c]cs1                       428
C-C   CC(=O)Oc1cs[c]n1 + C[C]=O (acetyl radical)        415
C-C   CC(=O)Oc1csc([C]=O)n1 + [CH3] (methyl radical)    372
C-H   [CH2]C(=O)Oc1csc(C(C)=O)n1 + [H] (hydrogen atom)  411
C-H   CC(=O)Oc1[c]sc(C(C)=O)n1 + [H] (hydrogen atom)    496
C-H   [CH2]C(=O)c1nc(OC(C)=O)cs1 + [H] (hydrogen atom)  401

## CC(=O)Oc1csc(C(C)C)n1

bond  radicals formed                                  enthalpy of homolysis (kJ/mol)
C-C   [CH3] (methyl radical) + CC(C)c1nc(O[C]=O)cs1    394
C-O   C[C]=O (acetyl radical) + CC(C)c1nc([O])cs1      296
C-O   CC([O])=O + CC(C)c1n[c]cs1                       427
C-C   CC(=O)Oc1cs[c]n1 + C[CH]C (isopropyl radical)    434
C-C   C[CH]c1nc(OC(C)=O)cs1 + [CH3] (methyl radical)   313
C-H   [CH2]C(=O)Oc1csc(C(C)C)n1 + [H] (hydrogen atom)  412
C-H   CC(=O)Oc1[c]sc(C(C)C)n1 + [H] (hydrogen atom)    497
C-H   C[C](C)c1nc(OC(C)=O)cs1 + [H] (hydrogen atom)    346
C-H   [CH2]C(C)c1nc(OC(C)=O)cs1 + [H] (hydrogen atom)  426

## CC(=O)Oc1csc(C(F)(F)F)n1

bond  radicals formed                                     enthalpy of homolysis (kJ/mol)
C-C   [CH3] (methyl radical) + O=[C]Oc1csc(C(F)(F)F)n1    401
C-O   C[C]=O (acetyl radical) + [O]c1csc(C(F)(F)F)n1      311
C-O   CC([O])=O + FC(F)(F)c1n[c]cs1                       430
C-C   CC(=O)Oc1cs[c]n1 + F[C](F)F                         444
C-F   CC(=O)Oc1csc([C](F)F)n1 + [F] (fluorine atom)       487
C-H   [CH2]C(=O)Oc1csc(C(F)(F)F)n1 + [H] (hydrogen atom)  411
C-H   CC(=O)Oc1[c]sc(C(F)(F)F)n1 + [H] (hydrogen atom)    498